## Effects of one substituent, calculated (gas phase, 298.15 K, ±0.5 kcal/mol)

### Bond dissociation enthalpy

substituent      molecule               product                        bond dissociation enthalpy (kcal/mol)
dimethylamino    C=Cc1cnc(N(C)C)cn1     C=Cc1cnc(N(C)C)[c]n1 + [H]     103.3
acetoxy          C=Cc1cnc(OC(C)=O)cn1   C=Cc1cnc(OC(C)=O)[c]n1 + [H]   107.5
ethynyl          C#Cc1cnc(C=C)cn1       C#Cc1[c]nc(C=C)cn1 + [H]       107.6
trifluoromethyl  C=Cc1cnc(C(F)(F)F)cn1  C=Cc1cnc(C(F)(F)F)[c]n1 + [H]  108.1
carbamoyl        C=Cc1cnc(C(N)=O)cn1    C=Cc1cnc(C(N)=O)[c]n1 + [H]    109.3

### Proton affinity

substituent  molecule                        product                             proton affinity (kcal/mol)
carboxy      O=C(O)c1ccc2nc(C(=O)O)[nH]c2c1  O=C(O)c1ccc2[nH+]c(C(=O)O)[nH]c2c1  217.8
acetyl       CC(=O)c1nc2ccc(C(=O)O)cc2[nH]1  CC(=O)c1[nH]c2cc(C(=O)O)ccc2[nH+]1  218.2
H            O=C(O)c1ccc2nc[nH]c2c1          O=C(O)c1ccc2[nH+]c[nH]c2c1          223.2
methylthio   CSc1nc2ccc(C(=O)O)cc2[nH]1      CSc1[nH]c2cc(C(=O)O)ccc2[nH+]1      225.2
cyclopropyl  O=C(O)c1ccc2nc(C3CC3)[nH]c2c1   O=C(O)c1ccc2[nH+]c(C3CC3)[nH]c2c1   228.8

substituent      molecule                             product                                  proton affinity (kcal/mol)
methylsulfonyl   CC(=O)OC(C[N+](=O)[O-])S(C)(=O)=O    CC(=[OH+])OC(C[N+](=O)[O-])S(C)(=O)=O    190.5
H                CC(=O)OCC[N+](=O)[O-]                CC(=[OH+])OCC[N+](=O)[O-]                196.1
cyclopropyl      CC(=O)OC(C[N+](=O)[O-])C1CC1         CC(=[OH+])OC(C[N+](=O)[O-])C1CC1         197.8
isopropenyl      C=C(C)C(C[N+](=O)[O-])OC(C)=O        C=C(C)C(C[N+](=O)[O-])OC(C)=[OH+]        199.3
4-methoxyphenyl  COc1ccc(C(C[N+](=O)[O-])OC(C)=O)cc1  COc1ccc(C(C[N+](=O)[O-])OC(C)=[OH+])cc1  202.9